**Calculated reaction enthalpies from bond strengths (gas phase, 298.15 K, bond dissociation enthalpies in kcal/mol, ±0.5 kcal/mol)**

FC(F)(F)c1nnsn1 + chloromethane (CCl) → fluoromethane (CF) + FC(F)(Cl)c1nnsn1
Broken: F-C in FC(F)(F)c1nnsn1 118.0, C-Cl in chloromethane (CCl) 83.6
Formed: F-C in fluoromethane (CF) 110.3, C-Cl in FC(F)(Cl)c1nnsn1 77.6
ΔH = 201.6 - 187.9 = 13.7 kcal/mol